**Reaction thermochemistry, calculated (gas phase, 298.15 K, from a machine-learned potential, ±0.7 kcal/mol)**

reaction: type, heat of reaction (kcal/mol), ΔG (kcal/mol)
CC(=O)OCC(=O)N(C)CCN + O (water) ⇌ CC(=O)OCC(=O)O + CNCCN: hydrolysis of the C(=O)-N bond, 8.1, 5.7
CC(=O)OCC(=O)N(C)CCN + C (methane) ⇌ CC(=O)OCC(=O)N(C)C + CCN (ethylamine): exchange of groups with methane, 6.9, 3.5
CC(=O)OCC(=O)N(C)CN + O (water) ⇌ CC(=O)O (acetic acid) + CN(CN)C(=O)CO: hydrolysis of the C(=O)-O bond, 0.5, -1.2
CC(=O)OCC(=O)N(C)CN + C (methane) ⇌ CCOC(C)=O (ethyl acetate) + CN(C=O)CN: exchange of groups with methane, 3.9, 0.9
CC(=O)OCC(=O)N(C)COC(C)=O + ClCl (chlorine) ⇌ CC(=O)OCC(=O)N(C)C(Cl)OC(C)=O + Cl (hydrogen chloride): chlorination of a saturated carbon, -27.8, -28.2
CC(=O)OCC(=O)N(C)COC(C)=O + O (water) ⇌ CC(=O)O (acetic acid) + CC(=O)OCC(=O)N(C)CO: hydrolysis of the C(=O)-O bond, 1.1, -0.9
CC(=O)OCC(=O)N(C)CS + ClCl (chlorine) ⇌ CC(=O)OCC(=O)N(C)C(S)Cl + Cl (hydrogen chloride): chlorination of a saturated carbon, -26.6, -25.8
CC(=O)OCC(=O)N(C)CS + C (methane) ⇌ CC(=O)N(C)CS + COC(C)=O (methyl acetate): exchange of groups with methane, 2.0, -1.0
CC(=O)OCC(=O)N(C)C[N+](=O)[O-] + ClCl (chlorine) ⇌ CC(=O)OCC(=O)N(C)C(Cl)[N+](=O)[O-] + Cl (hydrogen chloride): chlorination of a saturated carbon, -22.9, -22.1
CC(=O)OCC(=O)N(C)C[N+](=O)[O-] + 3 [H][H] (hydrogen) ⇌ CC(=O)OCC(=O)N(C)CN + 2 O (water): reduction of the nitro group with hydrogen, -105.8, -102.7
CC(=O)OCC(=O)N(C)Cc1ccccc1 + ClCl (chlorine) ⇌ CN(Cc1ccccc1)C(=O)COC(=O)CCl + Cl (hydrogen chloride): chlorination of a saturated carbon, -23.1, -22.1
CC(=O)OCC(=O)N(C)Cc1ccccc1 + ClCl (chlorine) ⇌ CC(=O)OCC(=O)N(C)Cc1ccccc1Cl + Cl (hydrogen chloride): chlorination of the aromatic ring, -29.9, -29.1
CC(=O)OCN(C)C(=O)CC#N + C (methane) ⇌ CC#N (acetonitrile) + CC(=O)OCN(C)C(C)=O: exchange of groups with methane, 0.2, -1.9
CC(=O)OCN(C)C(=O)CC#N + O (water) ⇌ CC(=O)O (acetic acid) + CN(CO)C(=O)CC#N: hydrolysis of the C(=O)-O bond, 2.3, 1.0
CC(=O)OCN(C)C(=O)CC(C)C + O (water) ⇌ CC(C)CC(=O)O + CNCOC(C)=O: hydrolysis of the C(=O)-N bond, 2.2, 0.3
CC(=O)OCN(C)C(=O)CC(C)C + ClCl (chlorine) ⇌ CC(=O)OC(Cl)N(C)C(=O)CC(C)C + Cl (hydrogen chloride): chlorination of a saturated carbon, -28.5, -28.0